## Conformers (calculated, gas phase, atoms numbered as in the SMILES, hydrogens last, from a machine-learned potential, ±0.1 kcal/mol)

### C[C@@H]1C[C@@](F)([Si](C)(C)C)C[C@@H]1SCNNC(=O)O

{"conformer": "1", "shape": "C3-C4-Si6-C7 -54°; C10-C11-S12-C13 170°; C11-S12-C13-N14 -82°; S12-C13-N14-N15 153°; C13-N14-N15-C16 -81°", "relative_energy_kcal_per_mol": 0.00}
{"conformer": "2", "shape": "C3-C4-Si6-C7 -56°; C10-C11-S12-C13 179°; C11-S12-C13-N14 -65°; S12-C13-N14-N15 -176°; C13-N14-N15-C16 81°", "relative_energy_kcal_per_mol": 0.03}
{"conformer": "3", "shape": "C3-C4-Si6-C7 -174°; C10-C11-S12-C13 173°; C11-S12-C13-N14 -82°; S12-C13-N14-N15 153°; C13-N14-N15-C16 -81°", "relative_energy_kcal_per_mol": 0.04}
{"conformer": "4", "shape": "C3-C4-Si6-C7 -175°; C10-C11-S12-C13 174°; C11-S12-C13-N14 -64°; S12-C13-N14-N15 -71°; C13-N14-N15-C16 -65°", "relative_energy_kcal_per_mol": 0.08}
{"conformer": "5", "shape": "C3-C4-Si6-C7 -177°; C10-C11-S12-C13 177°; C11-S12-C13-N14 -75°; S12-C13-N14-N15 79°; C13-N14-N15-C16 -111°", "relative_energy_kcal_per_mol": 0.85}

### C[C@@H]1C[C@@](F)([Si](C)(C)C)C[C@H]1SCNNC(=O)O

{"conformer": "1", "shape": "C3-C4-Si6-C7 -176°; C10-C11-S12-C13 -87°; C11-S12-C13-N14 66°; S12-C13-N14-N15 70°; C13-N14-N15-C16 64°", "relative_energy_kcal_per_mol": 0.00}
{"conformer": "2", "shape": "C3-C4-Si6-C7 63°; C10-C11-S12-C13 -64°; C11-S12-C13-N14 100°; S12-C13-N14-N15 -171°; C13-N14-N15-C16 85°", "relative_energy_kcal_per_mol": 0.03}
{"conformer": "3", "shape": "C3-C4-Si6-C7 -55°; C10-C11-S12-C13 -75°; C11-S12-C13-N14 -70°; S12-C13-N14-N15 -55°; C13-N14-N15-C16 -99°", "relative_energy_kcal_per_mol": 0.24}
{"conformer": "4", "shape": "C3-C4-Si6-C7 62°; C10-C11-S12-C13 -176°; C11-S12-C13-N14 65°; S12-C13-N14-N15 71°; C13-N14-N15-C16 65°", "relative_energy_kcal_per_mol": 0.38}
{"conformer": "5", "shape": "C3-C4-Si6-C7 -57°; C10-C11-S12-C13 -171°; C11-S12-C13-N14 68°; S12-C13-N14-N15 178°; C13-N14-N15-C16 -80°", "relative_energy_kcal_per_mol": 0.54}

### C[C@@H]1C[C@](F)([Si](C)(C)C)C[C@H]1SCNNC(=O)O

{"conformer": "1", "shape": "C3-C4-Si6-C7 60°; C10-C11-S12-C13 67°; C11-S12-C13-N14 -86°; S12-C13-N14-N15 -56°; C13-N14-N15-C16 112°", "relative_energy_kcal_per_mol": 0.00}
{"conformer": "2", "shape": "C3-C4-Si6-C7 176°; C10-C11-S12-C13 -72°; C11-S12-C13-N14 89°; S12-C13-N14-N15 -167°; C13-N14-N15-C16 80°", "relative_energy_kcal_per_mol": 0.10}
{"conformer": "3", "shape": "C3-C4-Si6-C7 -63°; C10-C11-S12-C13 -80°; C11-S12-C13-N14 84°; S12-C13-N14-N15 -161°; C13-N14-N15-C16 80°", "relative_energy_kcal_per_mol": 0.16}
{"conformer": "4", "shape": "C3-C4-Si6-C7 59°; C10-C11-S12-C13 -86°; C11-S12-C13-N14 60°; S12-C13-N14-N15 68°; C13-N14-N15-C16 64°", "relative_energy_kcal_per_mol": 0.99}
{"conformer": "5", "shape": "C3-C4-Si6-C7 -64°; C10-C11-S12-C13 68°; C11-S12-C13-N14 108°; S12-C13-N14-N15 -172°; C13-N14-N15-C16 89°", "relative_energy_kcal_per_mol": 1.23}

### C=C[C@@H](S)C[C@@H](C=C)C(C)(C)C

{"conformer": "1", "shape": "C1-C2-C3-S4 112°; C2-C3-S4-H17 166°; C2-C3-C5-C6 64°; C3-C5-C6-C7 67°; C5-C6-C7-C8 22°", "relative_energy_kcal_per_mol": 0.00}
{"conformer": "2", "shape": "C1-C2-C3-S4 -114°; C2-C3-S4-H17 58°; C2-C3-C5-C6 72°; C3-C5-C6-C7 68°; C5-C6-C7-C8 22°", "relative_energy_kcal_per_mol": 0.04}
{"conformer": "3", "shape": "C1-C2-C3-S4 115°; C2-C3-S4-H17 169°; C2-C3-C5-C6 -59°; C3-C5-C6-C7 90°; C5-C6-C7-C8 -126°", "relative_energy_kcal_per_mol": 1.65}
{"conformer": "4", "shape": "C1-C2-C3-S4 118°; C2-C3-S4-H17 -49°; C2-C3-C5-C6 -177°; C3-C5-C6-C7 171°; C5-C6-C7-C8 -111°", "relative_energy_kcal_per_mol": 1.73}
{"conformer": "5", "shape": "C1-C2-C3-S4 8°; C2-C3-S4-H17 60°; C2-C3-C5-C6 -80°; C3-C5-C6-C7 51°; C5-C6-C7-C8 -130°", "relative_energy_kcal_per_mol": 1.75}

### CC(=O)n1cnc(C(C)C)n1

{"conformer": "1", "shape": "C1-C2-N4-C5 180°; N6-C7-C8-C9 -61°", "relative_energy_kcal_per_mol": 0.00}
{"conformer": "2", "shape": "C1-C2-N4-C5 -180°; N6-C7-C8-C9 118°", "relative_energy_kcal_per_mol": 1.02}
{"conformer": "3", "shape": "C1-C2-N4-C5 0°; N6-C7-C8-C9 -61°", "relative_energy_kcal_per_mol": 5.20}
{"conformer": "4", "shape": "C1-C2-N4-C5 0°; N6-C7-C8-C9 118°", "relative_energy_kcal_per_mol": 6.09}

### C[C@@H]1CC[C@@H](NN)[C@@H]([C@@H](O)C(=O)Nc2ccccc2)[C@@H](N)C1

{"conformer": "1", "shape": "C4-C5-N6-N7 -69°; C5-N6-N7-H33 95°; C5-C8-C9-O10 -173°; C8-C9-O10-H37 -25°; C8-C9-C11-O12 78°; hydrogen bond N6-H···O12 2.03 Å; hydrogen bond O10-H···N21 1.82 Å; hydrogen bond N13-H···O10 2.00 Å", "relative_energy_kcal_per_mol": 0.00}
{"conformer": "2", "shape": "C4-C5-N6-N7 -167°; C5-N6-N7-H33 30°; C5-C8-C9-O10 91°; C8-C9-O10-H37 52°; C8-C9-C11-O12 34°; hydrogen bond O10-H···N21 1.89 Å; hydrogen bond N13-H···O10 2.06 Å", "relative_energy_kcal_per_mol": 0.50}
{"conformer": "3", "shape": "C4-C5-N6-N7 -134°; C5-N6-N7-H33 86°; C5-C8-C9-O10 167°; C8-C9-O10-H37 98°; C8-C9-C11-O12 -93°; hydrogen bond O10-H···O12 1.98 Å", "relative_energy_kcal_per_mol": 4.70}
{"conformer": "4", "shape": "C4-C5-N6-N7 -174°; C5-N6-N7-H33 68°; C5-C8-C9-O10 58°; C8-C9-O10-H37 51°; C8-C9-C11-O12 38°; hydrogen bond O10-H···N21 1.88 Å; hydrogen bond N13-H···O10 2.07 Å", "relative_energy_kcal_per_mol": 5.07}
{"conformer": "5", "shape": "C4-C5-N6-N7 -167°; C5-N6-N7-H33 -152°; C5-C8-C9-O10 -159°; C8-C9-O10-H37 -51°; C8-C9-C11-O12 101°; hydrogen bond O10-H···N21 1.84 Å", "relative_energy_kcal_per_mol": 5.24}